Electron affinities of radicals, calculated (isolated molecules, 298.15 K, machine-learned potential, ±0.5 kcal/mol)

| radical | anion | electron affinity (kcal/mol) |
| --- | --- | --- |
| COC(=N)C[CH]C(=O)O | COC(=N)C[CH-]C(=O)O | 48.0 |
| COC(=N)CCC([O])=O | COC(=N)CCC(=O)[O-] | 86.3 |